# Reaction energies (computed, gas phase, 298.15 K, from a machine-learned potential, ±0.6 kcal/mol)

reaction: type | ΔH (kcal/mol) | Gibbs energy of reaction (kcal/mol) | log10 K
NCc1cc(N)[nH]n1 + ClCl ⇌ NCc1n[nH]c(N)c1Cl + Cl: chlorination of the aromatic ring | -27.9 | -27.5 | 20.2
NCc1cc(N)[nH]n1 + ClCl ⇌ Nc1cc(C(N)Cl)n[nH]1 + Cl: chlorination of a saturated carbon | -34.5 | -33.6 | 24.7
NCc1cc(N)[nH]n1 + C ⇌ CN + Cc1cc(N)[nH]n1: exchange of groups with methane | 3.8 | 1.8 | -1.3
NCc1cc(N)[nH]n1 + O[N+](=O)[O-] ⇌ NCc1n[nH]c(N)c1[N+](=O)[O-] + O: nitration of the aromatic ring with nitric acid | -34.7 | -32.5 | 23.8